Calculated proton affinities of CC(=O)NC1CCN(c2ccccc2)CC1 (isolated molecules, 298.15 K, machine-learned potential, ±0.6 kcal/mol)

| ion formed | atom | proton affinity (kcal/mol) |
| --- | --- | --- |
| CC(=O)NC1CC[NH+](c2ccccc2)CC1 | N | 236.6 |